# Reaction energies (computed, gas phase, 298.15 K, machine-learned potential, ±0.6 kcal/mol)

{"reaction": "CN(CF)C(=O)CN + C (methane) → CCN (ethylamine) + CN(C=O)CF", "reaction_enthalpy_kcal_per_mol": 6.9}
{"reaction": "CN(CF)C(=O)CN + ClCl (chlorine) → NCC(=O)N(CF)CCl + Cl (hydrogen chloride)", "reaction_enthalpy_kcal_per_mol": -29.0}
{"reaction": "CN(CF)C(=O)CS + C (methane) → CC(=O)N(C)CF + CS (methanethiol)", "reaction_enthalpy_kcal_per_mol": 1.7}
{"reaction": "CN(CF)C(=O)CS + ClCl (chlorine) → CN(CF)C(=O)C(S)Cl + Cl (hydrogen chloride)", "reaction_enthalpy_kcal_per_mol": -25.3}
{"reaction": "CN(CF)C(=O)C[N+](=O)[O-] + ClCl (chlorine) → CN(CF)C(=O)C(Cl)[N+](=O)[O-] + Cl (hydrogen chloride)", "reaction_enthalpy_kcal_per_mol": -21.9}
{"reaction": "CN(CF)C(=O)C[N+](=O)[O-] + 3 [H][H] (hydrogen) → CN(CF)C(=O)CN + 2 O (water)", "reaction_enthalpy_kcal_per_mol": -109.2}